**Calculated bonds broken and formed (isolated molecules, 298.15 K, bond dissociation enthalpies in kJ/mol, ±2 kJ/mol)**

CCCC=CC(=O)CSC + hydrogen chloride (Cl) -> CSCC(=O)C=CCCl + ethane (CC)
Broken: C-C in CCCC=CC(=O)CSC 298.6, Cl-H in hydrogen chloride (Cl) 431.1
Formed: C-Cl in CSCC(=O)C=CCCl 274.9, C-H in ethane (CC) 422.8
ΔH = 729.7 - 697.7 = 32.0 kJ/mol